Reaction enthalpies from bond strengths, calculated (gas phase, 298.15 K, bond dissociation enthalpies in kcal/mol, ±0.6 kcal/mol)

CC(=O)C1CC(=O)N(Br)C1 + [H][H] -> CC(=O)C1CNC(=O)C1 + Br
Broken: N-Br in CC(=O)C1CC(=O)N(Br)C1 53.9, H-H in [H][H] 104.1
Formed: N-H in CC(=O)C1CNC(=O)C1 107.8, Br-H in Br 87.2
ΔH = 158.0 - 195.0 = -37.0 kcal/mol

C=CC=C(CC=C)C(=O)c1ccc(F)cc1 + Br -> Fc1ccc(Br)cc1 + C=CC=C(C=O)CC=C
Broken: C-C in C=CC=C(CC=C)C(=O)c1ccc(F)cc1 97.1, Br-H in Br 87.2
Formed: C-Br in Fc1ccc(Br)cc1 82.2, C-H in C=CC=C(C=O)CC=C 91.1
ΔH = 184.3 - 173.3 = 11.0 kcal/mol

CC(=O)Oc1cc(S)n[nH]1 + ClCl -> Cl + CC(=O)Oc1[nH]nc(S)c1Cl
Broken: H-C in CC(=O)Oc1cc(S)n[nH]1 122.1, Cl-Cl in ClCl 57.8
Formed: H-Cl in Cl 103.0, C-Cl in CC(=O)Oc1[nH]nc(S)c1Cl 102.0
ΔH = 179.9 - 205.0 = -25.1 kcal/mol

O=P(O)(O)OP(=O)(O)OCc1ccncc1 + CCl -> C + O=P(O)(O)OP(=O)(O)OC(Cl)c1ccncc1
Broken: H-C in O=P(O)(O)OP(=O)(O)OCc1ccncc1 88.6, C-Cl in CCl 83.6
Formed: H-C in C 104.7, C-Cl in O=P(O)(O)OP(=O)(O)OC(Cl)c1ccncc1 70.0
ΔH = 172.2 - 174.7 = -2.5 kcal/mol